Deprotonation enthalpies (computed, gas phase, 298.15 K, ±0.02 eV)

C=CCNC=CCF:

| ion formed | atom | deprotonation enthalpy (eV) |
| --- | --- | --- |
| C=CC[N-]C=CCF | N | 15.501 |

CC(=O)CCc1cccc(NC(C)=O)c1:

| ion formed | atom | deprotonation enthalpy (eV) |
| --- | --- | --- |
| CC(=O)CCc1cccc([N-]C(C)=O)c1 | N | 14.957 |
| CC(=O)[CH-]Cc1cccc(NC(C)=O)c1 | C | 15.424 |
| [CH2-]C(=O)CCc1cccc(NC(C)=O)c1 | C | 15.529 |
| [CH2-]C(=O)Nc1cccc(CCC(C)=O)c1 | C | 15.830 |

CN(C)c1cccc(C=CCC=O)c1:

| ion formed | atom | deprotonation enthalpy (eV) |
| --- | --- | --- |
| CN(C)c1cccc(C=C[CH-]C=O)c1 | C | 14.854 |

CCCC=CC(=O)CC(C)C:

| ion formed | atom | deprotonation enthalpy (eV) |
| --- | --- | --- |
| CCCC=CC(=O)[CH-]C(C)C | C | 15.675 |